# Conformers (computed, gas phase, atoms numbered as in the SMILES, hydrogens last, ±0.004 eV)

## CCO[C@@H]1C[C@H](Oc2cnccn2)[C@](NC)(N(C)c2nccs2)C1

{"conformer": "1", "shape": "C1-C2-O3-C4 -68°; C2-O3-C4-C5 -142°; C5-C6-O7-C8 84°; C6-O7-C8-C9 172°; C6-C14-N15-C16 174°; hydrogen bond N15-H···N20 2.19 Å", "delta_e_ev": 0.000}
{"conformer": "2", "shape": "C1-C2-O3-C4 175°; C2-O3-C4-C5 -173°; C5-C6-O7-C8 82°; C6-O7-C8-C9 177°; C6-C14-N15-C16 -175°", "delta_e_ev": 0.107}
{"conformer": "3", "shape": "C1-C2-O3-C4 -69°; C2-O3-C4-C5 -148°; C5-C6-O7-C8 151°; C6-O7-C8-C9 174°; C6-C14-N15-C16 180°; hydrogen bond N15-H···N20 2.13 Å", "delta_e_ev": 0.176}
{"conformer": "4", "shape": "C1-C2-O3-C4 -75°; C2-O3-C4-C5 -70°; C5-C6-O7-C8 84°; C6-O7-C8-C9 79°; C6-C14-N15-C16 173°; hydrogen bond N15-H···N20 2.17 Å", "delta_e_ev": 0.188}
{"conformer": "5", "shape": "C1-C2-O3-C4 174°; C2-O3-C4-C5 -175°; C5-C6-O7-C8 82°; C6-O7-C8-C9 179°; C6-C14-N15-C16 179°", "delta_e_ev": 0.194}

## CCO[C@@H]1C[C@@H](S(C)(=O)=O)CCS1

{"conformer": "1", "shape": "C1-C2-O3-C4 -177°; C2-O3-C4-C5 -165°; C5-C6-S7-C8 -66°; O3 on C4 axial; S7 on C6 equatorial", "delta_e_ev": 0.000}
{"conformer": "2", "shape": "C1-C2-O3-C4 -178°; C2-O3-C4-C5 -164°; C5-C6-S7-C8 66°; O3 on C4 axial; S7 on C6 equatorial", "delta_e_ev": 0.012}
{"conformer": "3", "shape": "C1-C2-O3-C4 -179°; C2-O3-C4-C5 -165°; C5-C6-S7-C8 -170°; O3 on C4 axial; S7 on C6 equatorial", "delta_e_ev": 0.015}
{"conformer": "4", "shape": "C1-C2-O3-C4 -73°; C2-O3-C4-C5 -141°; C5-C6-S7-C8 -171°; O3 on C4 axial; S7 on C6 equatorial", "delta_e_ev": 0.140}
{"conformer": "5", "shape": "C1-C2-O3-C4 -178°; C2-O3-C4-C5 -167°; C5-C6-S7-C8 -165°", "delta_e_ev": 0.147}

## CCO[C@@H]1C[C@@H](S)[C@@H](C(F)(F)F)[C@@H]1N

{"conformer": "1", "shape": "C1-C2-O3-C4 -180°; C2-O3-C4-C5 -84°; C5-C6-S7-H24 -171°; C6-C8-C9-F10 65°; C8-C13-N14-H27 -63°", "delta_e_ev": 0.000}
{"conformer": "2", "shape": "C1-C2-O3-C4 -83°; C2-O3-C4-C5 -88°; C5-C6-S7-H24 60°; C6-C8-C9-F10 -69°; C8-C13-N14-H27 -64°", "delta_e_ev": 0.028}
{"conformer": "3", "shape": "C1-C2-O3-C4 -175°; C2-O3-C4-C5 -142°; C5-C6-S7-H24 -59°; C6-C8-C9-F10 174°; C8-C13-N14-H27 62°", "delta_e_ev": 0.062}
{"conformer": "4", "shape": "C1-C2-O3-C4 -178°; C2-O3-C4-C5 -73°; C5-C6-S7-H24 -68°; C6-C8-C9-F10 -71°; C8-C13-N14-H27 -159°", "delta_e_ev": 0.083}
{"conformer": "5", "shape": "C1-C2-O3-C4 180°; C2-O3-C4-C5 -165°; C5-C6-S7-H24 -173°; C6-C8-C9-F10 47°; C8-C13-N14-H27 -150°; hydrogen bond N14-H···O3 2.20 Å", "delta_e_ev": 0.088}

## CCO[C@@H]1C[C@@H](S)[C@@H](C(F)(F)F)[C@H]1N

{"conformer": "1", "shape": "C1-C2-O3-C4 -179°; C2-O3-C4-C5 -163°; C5-C6-S7-H24 58°; C6-C8-C9-F10 72°; C8-C13-N14-H27 176°", "delta_e_ev": 0.000}
{"conformer": "2", "shape": "C1-C2-O3-C4 177°; C2-O3-C4-C5 -84°; C5-C6-S7-H24 180°; C6-C8-C9-F10 -51°; C8-C13-N14-H27 -82°", "delta_e_ev": 0.021}
{"conformer": "3", "shape": "C1-C2-O3-C4 85°; C2-O3-C4-C5 -160°; C5-C6-S7-H24 58°; C6-C8-C9-F10 -169°; C8-C13-N14-H27 176°", "delta_e_ev": 0.047}
{"conformer": "4", "shape": "C1-C2-O3-C4 -176°; C2-O3-C4-C5 -69°; C5-C6-S7-H24 174°; C6-C8-C9-F10 62°; C8-C13-N14-H27 -175°", "delta_e_ev": 0.083}

## CCO[C@@H]1C[C@@H](S)[C@H](C(F)(F)F)[C@@H]1N

{"conformer": "1", "shape": "C1-C2-O3-C4 -178°; C2-O3-C4-C5 -69°; C5-C6-S7-H24 -180°; C6-C8-C9-F10 -174°; C8-C13-N14-H27 -166°", "delta_e_ev": 0.000}
{"conformer": "2", "shape": "C1-C2-O3-C4 179°; C2-O3-C4-C5 -168°; C5-C6-S7-H24 -62°; C6-C8-C9-F10 -171°; C8-C13-N14-H27 80°", "delta_e_ev": 0.051}
{"conformer": "3", "shape": "C1-C2-O3-C4 83°; C2-O3-C4-C5 -162°; C5-C6-S7-H24 179°; C6-C8-C9-F10 -53°; C8-C13-N14-H27 -160°", "delta_e_ev": 0.054}
{"conformer": "4", "shape": "C1-C2-O3-C4 -180°; C2-O3-C4-C5 -82°; C5-C6-S7-H24 -174°; C6-C8-C9-F10 168°; C8-C13-N14-H27 -81°", "delta_e_ev": 0.061}
{"conformer": "5", "shape": "C1-C2-O3-C4 178°; C2-O3-C4-C5 -168°; C5-C6-S7-H24 178°; C6-C8-C9-F10 -174°; C8-C13-N14-H27 -159°", "delta_e_ev": 0.088}

## CCO[C@@H]1C[C@@H](S)[C@H](C(F)(F)F)[C@H]1N

{"conformer": "1", "shape": "C1-C2-O3-C4 -180°; C2-O3-C4-C5 -167°; C5-C6-S7-H24 -175°; C6-C8-C9-F10 -61°; C8-C13-N14-H27 -60°", "delta_e_ev": 0.000}
{"conformer": "2", "shape": "C1-C2-O3-C4 -177°; C2-O3-C4-C5 -76°; C5-C6-S7-H24 60°; C6-C8-C9-F10 64°; C8-C13-N14-H27 -70°", "delta_e_ev": 0.017}
{"conformer": "3", "shape": "C1-C2-O3-C4 -178°; C2-O3-C4-C5 -166°; C5-C6-S7-H24 -54°; C6-C8-C9-F10 -177°; C8-C13-N14-H27 -176°", "delta_e_ev": 0.049}
{"conformer": "4", "shape": "C1-C2-O3-C4 -175°; C2-O3-C4-C5 -73°; C5-C6-S7-H24 177°; C6-C8-C9-F10 -176°; C8-C13-N14-H27 -175°", "delta_e_ev": 0.060}
{"conformer": "5", "shape": "C1-C2-O3-C4 69°; C2-O3-C4-C5 -101°; C5-C6-S7-H24 59°; C6-C8-C9-F10 -177°; C8-C13-N14-H27 -69°", "delta_e_ev": 0.078}